# Computed geometry (gas phase, Å, at the energy minimum)

33
C15H16N2
H -1.5179 0.3249 -1.1430
H 1.6516 -1.0160 0.4418
H 2.6994 0.7332 -1.7128
C -2.6283 -2.0886 1.4830
H -0.1214 -1.2491 -2.7698
C 1.6957 2.4281 -0.8916
H -3.5858 -0.9039 2.9988
C 0.4829 2.9812 -0.4825
H 2.7199 -1.4749 -1.5393
C -2.6683 -1.1006 2.4623
C 1.8248 -1.8977 -1.9809
C 0.9871 -1.8807 0.3275
H -1.6244 2.6179 -0.2699
C -0.3454 -0.6187 2.0461
H 1.1758 4.8701 -0.2225
H 1.9966 -2.6117 -2.7739
C 0.6001 0.3472 -1.4860
H -1.4157 -3.1009 0.0211
H 1.4977 -2.7434 0.7620
C -1.5220 -0.3656 2.7431
H -3.5172 -2.6617 1.2575
N 0.7280 -2.2071 -1.0707
H -0.4623 4.7114 -0.0083
H 2.6019 3.0165 -0.8226
C 1.7476 1.1307 -1.3880
C -0.6119 0.9146 -1.0833
H 0.5382 -0.0261 2.2480
H -1.5455 0.4109 3.4951
C 0.6059 -1.0531 -1.9913
C -1.4494 -2.3433 0.7914
C -0.6750 2.2066 -0.5882
N 0.4332 4.2603 0.0772
C -0.2960 -1.6104 1.0695

Structure: Nc1ccc([C@H]2C[N@@]2Cc2ccccc2)cc1

20
C6H11NO2
C -1.0865 -1.1425 -1.5420
C 0.7399 0.3822 -1.0298
O -0.1257 -0.6911 3.0231
H -1.5821 -0.4582 1.1080
C 0.1030 0.9215 1.2415
H -0.2159 1.9156 1.5630
O -0.3561 -2.0212 -2.3591
C 1.2889 1.0150 0.2471
H 1.6243 2.0370 0.0886
C -0.9969 0.1998 0.4689
C 0.5109 0.1854 2.4951
H -1.6670 0.9322 -0.0070
H 1.4736 0.5151 2.9295
H -1.4978 -0.3841 -2.2212
H 0.2588 1.1477 -1.6598
H 1.4938 -0.1246 -1.6257
N -0.2497 -0.5614 -0.5252
H -1.9142 -1.6505 -1.0398
H 0.0605 -2.6576 -1.7723
H 2.1383 0.4396 0.6173

Structure: O=C[C@H]1CCN(CO)C1